Conformers of O=C(c1ccc2ncncc2c1)c1cc2[nH]ccc2cn1 (computed, gas phase, atoms numbered as in the SMILES, hydrogens last, ±0.4 kJ/mol)

conformer: shape, ΔE (kJ/mol)
1: O1-C2-C3-C4 21°; O1-C2-C13-C14 16°, 0.00
2: O1-C2-C3-C4 151°; O1-C2-C13-C14 -17°, 1.88